Calculated isomers of C16H15N5O3 (gas phase, 298.15 K, ±0.3 kcal/mol)

isomer: ΔH relative to the lowest isomer listed (kcal/mol)
C(=N/[C@H]1C[C@@H](Cc2nnon2)OCO1)/c1cnc2ccccc2c1: 7.6
C(=N/[C@H]1C[C@H](Cc2nnon2)OCO1)/c1cnc2ccccc2c1: 5.8
C(=N\[C@H]1C[C@H](Cc2nnon2)OCO1)/c1cnc2ccccc2c1: 1.3
C(=N\[C@H]1C[C@@H](Cc2nnon2)OCO1)/c1cnc2ccccc2c1: 0.0